Bond dissociation enthalpies of CC(C)(C)C1CCC(S(C)(=O)=O)C1 (calculated, gas phase, 298.15 K, ±0.6 kcal/mol):

| bond | radicals formed | bond dissociation enthalpy (kcal/mol) |
| --- | --- | --- |
| C-S | CC(C)(C)C1C[CH]CC1 + C[S](=O)=O | 71.1 |
| C-S | CC(C)(C)C1CCC([S](=O)=O)C1 + methyl radical ([CH3]) | 71.3 |
| C-C | tert-butyl radical (C[C](C)C) + CS(=O)(=O)C1C[CH]CC1 | 84.0 |
| C-C | methyl radical ([CH3]) + C[C](C)C1CCC(S(C)(=O)=O)C1 | 86.4 |
| C-H | CC(C)(C)[C]1CCC(S(C)(=O)=O)C1 + hydrogen atom ([H]) | 95.3 |
| C-H | CC(C)(C)C1CC[C](S(C)(=O)=O)C1 + hydrogen atom ([H]) | 96.4 |
| C-H | CC(C)(C)C1[CH]C(S(C)(=O)=O)CC1 + hydrogen atom ([H]) | 96.9 |
| C-H | CC(C)(C)C1C[CH]C(S(C)(=O)=O)C1 + hydrogen atom ([H]) | 97.2 |
| C-H | CC(C)(C)C1[CH]CC(S(C)(=O)=O)C1 + hydrogen atom ([H]) | 97.8 |
| C-H | [CH2]C(C)(C)C1CCC(S(C)(=O)=O)C1 + hydrogen atom ([H]) | 101.6 |
| C-H | [CH2]S(=O)(=O)C1CCC(C(C)(C)C)C1 + hydrogen atom ([H]) | 104.4 |